Geometry (computed, isolated molecules, Å, at the energy minimum)

24
C7H13FO3
H 0.002 -1.234 -0.196
H 0.503 -1.243 4.052
O -1.255 -1.740 2.151
C -0.006 1.705 -0.447
H -0.326 0.559 -4.269
H -0.791 2.453 -0.541
H 0.272 -0.904 -3.456
H -1.464 -0.721 -3.791
H 0.607 1.907 -2.499
C -0.469 0.673 0.555
H 0.653 -2.321 1.881
C 0.315 -0.616 0.650
C 0.097 -1.386 1.947
H -1.758 -0.922 2.050
H 1.198 0.434 -1.722
F 1.949 -0.319 2.990
C 0.338 1.111 -1.796
C -0.558 -0.193 -3.510
O -1.434 0.888 1.264
C 0.601 -0.627 3.162
O -0.792 0.408 -2.256
H 0.884 2.187 -0.034
H 0.057 0.307 3.297
H 1.378 -0.405 0.518

Structure: COCCC(=O)C[C@H](O)CF

31
C12H16O3
H 4.366 0.453 1.228
C -1.232 -0.306 0.677
C 3.287 0.555 1.390
H 3.125 0.992 2.382
C -3.595 -0.701 -2.894
H 2.762 3.259 -0.345
H 3.032 3.157 1.410
H -4.502 -2.386 -1.925
H 0.626 -0.185 -0.444
O -1.794 -1.076 1.721
H -1.203 1.263 -1.517
H -1.229 -0.916 2.486
C -2.664 0.327 -2.775
H 3.004 -1.448 2.084
H -2.526 1.030 -3.584
H 0.197 -1.805 0.079
H 2.777 -1.240 0.333
H 4.323 2.684 0.281
C -3.774 -1.591 -1.842
H -1.205 0.750 0.969
C 0.196 -0.753 0.384
H -4.181 -0.802 -3.797
C -2.088 -0.441 -0.555
C 2.603 -0.795 1.311
O 2.718 1.379 0.395
H -3.165 -2.146 0.149
C -3.023 -1.465 -0.676
C 1.121 -0.608 1.563
C -1.919 0.455 -1.610
C 3.241 2.688 0.444
O 0.721 -0.327 2.677

Structure: COCCC(=O)C[C@H](O)c1ccccc1

28
C10H14O3S
H -0.426 1.807 -2.091
H -1.576 4.414 1.009
H 0.213 -0.728 -1.749
H -0.329 4.059 -1.027
H -0.226 3.787 1.982
C 0.186 -2.588 0.255
C 0.474 2.128 -1.568
C -0.985 -4.709 -0.213
H 1.181 2.543 -2.286
H 1.031 3.511 -0.023
C 0.351 -0.314 -0.745
C -1.114 3.507 1.409
C 0.123 3.187 -0.543
H 2.800 -0.895 -0.373
O 2.260 1.082 -0.411
C 1.018 -1.351 0.154
H 1.114 -0.926 1.159
H -0.644 -0.057 -0.372
S 0.234 -3.783 -0.980
H -1.305 -5.642 -0.644
C -1.407 -4.131 0.949
C 1.139 0.962 -0.868
H -1.820 3.003 2.062
O -0.783 2.609 0.372
H -2.158 -4.563 1.593
O 2.290 -1.712 -0.353
C -0.731 -2.908 1.217
H -0.910 -2.292 2.085

Structure: COCCC(=O)C[C@H](O)c1cccs1

33
C13H16O4
C -1.766 1.444 2.181
H 2.920 0.802 -0.548
H -1.651 1.648 3.245
C -0.560 2.050 1.466
O -1.145 -2.916 1.379
H 0.109 -0.210 2.937
H -2.697 1.858 1.799
C 1.534 -0.467 0.498
O -2.642 -0.567 1.258
H 0.641 -2.483 2.179
O 0.457 2.292 2.075
H 0.544 0.586 -4.289
H 0.211 2.686 -0.417
H -1.118 -1.355 3.484
C -0.155 -1.951 1.654
H -0.016 -1.176 -2.959
C -0.707 2.274 -0.011
C -0.692 -0.869 2.602
H -1.545 2.943 -0.205
H 2.190 0.862 -4.900
C 2.072 0.136 -0.623
C 0.427 -0.963 -1.998
H -0.939 -2.242 -0.954
C 1.588 0.277 -4.212
C -1.787 -0.053 1.954
C 0.432 -1.325 0.401
C 1.516 -0.107 -1.881
O 2.106 0.540 -2.922
H 1.978 -0.261 1.464
H 1.673 -0.781 -4.462
C -0.103 -1.565 -0.855
H -1.946 -2.426 1.154
H -0.929 1.321 -0.498

Structure: COc1ccc([C@H](O)CC(=O)CC(C)=O)cc1

35
C13H18O4
H -1.563 0.882 -0.393
C 2.372 0.446 1.538
C 0.863 1.841 3.723
H 2.492 -1.121 2.963
H 1.773 2.421 3.896
C -1.299 0.204 -1.197
H -0.410 -2.180 -4.081
H 0.771 1.612 -0.344
O 2.293 0.731 -1.429
H 1.334 0.073 4.826
C -1.986 -1.279 -2.959
H 1.393 -1.058 -2.783
H 0.130 2.110 4.486
H -3.347 -0.211 -1.669
C 0.038 -0.022 -1.489
O 3.160 1.289 1.149
C 1.167 0.360 3.787
C 0.355 -0.890 -2.536
O -2.893 -1.934 -3.736
C 2.403 -0.032 2.971
O 0.341 2.110 2.424
H 0.440 -0.372 1.146
H -4.816 -2.294 -4.172
H 0.450 3.042 2.233
C 1.114 0.619 -0.654
H 2.945 1.124 -0.837
H 3.300 0.383 3.428
C -2.318 -0.416 -1.920
C -0.644 -1.512 -3.265
H 1.767 -1.180 0.321
H -4.514 -2.016 -2.444
H -4.512 -0.646 -3.581
H 0.286 -0.184 3.445
C 1.373 -0.199 0.609
C -4.258 -1.700 -3.456

Structure: COc1ccc([C@H](O)CC(=O)CCCO)cc1

30
C11H15NO3
H -1.374 -3.045 -0.612
C -0.589 -1.320 -2.148
H -0.149 0.284 -3.447
C -1.959 -0.943 -1.637
H -2.144 0.122 -1.778
H 1.751 3.529 1.916
C -1.142 0.810 0.907
C 1.228 -0.421 1.623
H 0.331 0.548 -1.791
H 2.833 3.249 3.296
C 1.049 0.938 1.887
O -1.978 -2.688 0.052
C 0.225 -1.149 1.003
C 1.914 2.932 2.815
H 1.076 3.073 3.500
H 0.366 -2.205 0.819
C -2.042 -1.294 -0.138
H -3.021 -0.976 0.226
O 2.088 1.565 2.499
N 1.683 -0.577 -2.917
H 2.156 -0.887 1.921
H 2.155 -0.889 -2.078
H -0.318 2.603 1.739
C 0.328 -0.200 -2.589
C -0.973 -0.540 0.629
H -2.716 -1.516 -2.174
O -0.230 -2.483 -2.158
C -0.146 1.558 1.533
H -2.070 1.300 0.638
H 1.670 -1.378 -3.535

Structure: COc1ccc([C@H](O)CC(=O)CN)cc1